Relaxed molecules: calculated positions (Å); atoms in no particular order

24
C6H15NOSi
H 1.579 -2.750 1.763
H -0.681 -0.759 -3.028
H -2.813 1.218 0.108
H 1.726 0.829 2.542
H 0.895 1.729 -1.993
C 0.939 -0.653 1.402
H -1.928 -1.492 -2.019
H -2.497 -0.359 0.825
C 0.583 -0.909 -0.066
H 0.037 -0.805 2.004
C -1.446 -0.547 -2.278
H 1.496 -0.860 -0.670
H -1.609 1.066 1.387
H -0.659 2.530 -1.790
H -2.196 0.093 -2.745
N 1.391 0.712 1.592
C 1.932 -1.705 1.854
C -2.028 0.575 0.508
C 0.074 1.894 -1.293
H 0.464 2.429 -0.427
O 3.039 -1.461 2.267
Si -0.704 0.280 -0.773
H 0.203 -1.930 -0.173
H 2.202 0.874 1.005

SMILES: C[Si](C)(C)C[C@H](N)C=O


18
C7H10S
H -0.047 2.000 0.742
H 2.401 0.609 0.873
C -0.611 0.348 -0.582
H -0.962 -1.079 1.005
H -4.110 1.587 -0.265
C 0.439 1.267 0.104
S 2.112 -1.300 -1.109
H -0.362 0.268 -1.641
H -0.748 -1.846 -0.572
H 1.004 1.811 -0.650
C -3.113 1.233 -0.356
C 1.083 -1.076 0.379
H 1.057 0.346 1.973
C -1.980 0.835 -0.470
H 1.340 -1.852 1.096
C 1.349 0.331 0.923
C -0.408 -1.032 0.065
H 1.557 -2.448 -1.516

SMILES: C#C[C@H]1CC[C@H](S)C1